Geometry, calculated (gas phase, Å, at the energy minimum)

29
C10H17BrO
C 0.39 2.47 0.75
H 0.34 2.64 -1.99
C -1.72 -1.17 1.64
O 1.35 -0.21 0.36
H 0.31 3.48 0.35
H -2.16 1.08 -1.13
H -0.46 -0.62 -0.55
C 0.63 -3.39 -0.83
H -1.84 2.79 -0.82
H 0.07 0.93 -2.33
H 1.14 -2.05 1.31
H -2.19 -1.37 2.60
C -0.05 0.03 0.23
H -0.14 2.45 1.70
C -1.71 1.78 -0.43
H 2.75 -1.59 0.72
H -2.24 1.71 0.52
C -0.22 1.49 -0.25
H -0.38 0.26 2.40
C -0.74 -0.27 1.53
C 1.44 -2.34 -0.79
H 0.11 -3.77 0.03
H 1.93 -1.98 -1.69
Br 0.30 -4.37 -2.40
C 0.48 1.63 -1.60
H 1.44 2.25 0.93
H 1.55 1.45 -1.51
C 1.69 -1.58 0.48
H -2.08 -1.71 0.78

Structure: C=C[C@H](OC/C=C/Br)C(C)(C)C